Proton affinities of COC1CCCCC1C(C)C (computed, isolated molecules, 298.15 K, ±0.5 kcal/mol)

ion formed: atom, proton affinity (kcal/mol)
C[OH+]C1CCCCC1C(C)C: O, 203.2